Geometry, computed (isolated molecules, Å, at the energy minimum):

25
C12H11ClO
O 2.100 -2.237 2.934
Cl -0.377 4.840 -3.028
H 1.192 -4.088 2.435
C 0.983 -1.920 2.088
C 1.264 -1.988 0.645
C -1.646 2.700 -1.976
C 0.716 1.517 -1.112
C -1.559 -0.755 0.657
C -0.423 3.321 -2.198
H 1.000 -1.395 -1.333
H 0.389 -1.084 2.435
C 0.631 -1.304 -0.318
C -0.500 0.876 -0.861
H 1.637 1.065 -0.770
C -1.676 1.482 -1.313
H 2.092 -2.634 0.377
C -0.525 -0.411 -0.128
H -2.387 -0.081 0.826
H -1.595 -1.723 1.134
H 1.703 3.236 -1.956
H 0.405 -3.166 3.818
C 0.995 -3.135 2.911
C 0.762 2.738 -1.773
H -2.624 0.985 -1.164
H -2.556 3.161 -2.330
SMILES: C=C(/C=C\[C@H]1CO1)c1ccc(Cl)cc1

17
C7H8O2
C -0.313 -0.165 -0.202
C 1.133 1.795 0.332
C -0.488 -1.587 0.239
H 0.522 0.360 1.729
H -1.218 -3.527 -0.188
H -0.799 1.326 -1.622
H 1.172 2.149 -0.691
C 1.865 2.577 1.333
H -0.779 -2.596 -1.638
H -2.268 -2.223 -0.777
O 2.470 3.596 1.082
O -0.033 -1.945 1.306
H 1.831 2.173 2.360
H -1.448 -0.363 -1.978
C -1.236 -2.546 -0.651
C 0.470 0.689 0.698
C -0.880 0.288 -1.331
SMILES: C=C(/C=C/C=O)C(C)=O

17
C7H8O2
H -0.310 -1.096 -2.121
C -1.410 -1.059 -2.137
H -3.105 -0.033 -1.270
C -2.059 -0.250 -1.095
C 2.140 1.042 1.315
H 2.527 2.018 1.587
C 0.494 -1.218 0.399
H -1.985 0.952 0.614
H 1.513 -1.381 0.719
H 2.210 0.372 2.170
C -0.050 0.008 0.387
C 0.704 1.202 0.887
C -1.439 0.267 -0.022
H 2.741 0.619 0.511
O 0.144 2.278 0.947
O -2.034 -1.633 -3.005
H -0.081 -2.087 0.114
SMILES: C=C(/C=C\C=O)C(C)=O

15
C6H6F2O
C -0.788 0.477 -0.528
O -2.575 -2.051 1.277
F 1.595 -0.426 -1.966
H -0.997 1.215 -1.292
H 0.208 0.348 2.038
C 0.947 0.385 1.251
H 2.670 0.610 -0.649
H -0.598 -1.775 1.029
C 0.596 0.454 -0.035
H 1.989 0.389 1.542
F 1.483 1.742 -1.779
C -1.785 -0.323 -0.117
C 1.667 0.594 -1.072
C -1.628 -1.458 0.806
H -2.785 -0.183 -0.505
SMILES: C=C(/C=C\C=O)C(F)F

19
C8H10O
H 1.333 -0.570 2.383
H -2.085 -0.172 -0.520
C 0.286 -0.351 2.240
H 2.842 1.021 -0.631
H 0.089 -1.967 0.738
H -0.710 0.290 -3.267
C -0.692 0.244 -2.185
H -1.495 -1.461 1.487
C -0.470 -1.206 1.264
H -0.232 -0.015 3.125
C 2.123 0.820 0.151
O -2.966 -0.303 -2.316
C 0.847 0.520 -0.145
H -0.979 0.915 0.967
H 1.309 0.736 -2.217
C -0.145 0.226 0.924
C 0.477 0.499 -1.562
C -1.998 -0.099 -1.609
H 2.467 0.875 1.173
SMILES: C=C(/C=C\C=O)C1CC1

17
C7H8O2
O -2.875 -2.598 -1.232
H -1.748 -0.721 0.227
H -1.002 1.490 0.758
C -1.212 -1.013 -0.667
H 2.425 1.726 -0.113
C 0.016 1.146 0.909
H 1.208 0.037 2.385
H 2.379 0.523 -1.529
C 1.900 0.962 -0.666
C 0.406 0.754 2.267
C -0.034 -0.473 -1.022
C -1.823 -2.056 -1.493
O 0.804 2.011 1.715
H -1.253 -2.332 -2.398
C 0.680 0.558 -0.284
H -0.316 0.816 3.071
H 0.444 -0.830 -1.930
SMILES: C=C(/C=C/C=O)[C@H]1CO1